Heats of reaction, calculated (gas phase, 298.15 K, ±2 kJ/mol):

reaction: type | reaction enthalpy (kJ/mol)
- C#CC(C)(CCl)CSC + Cl (hydrogen chloride) = C#CC(C)(C)CSC + ClCl (chlorine): reverse of the chlorination of a saturated carbon | 119.0
- C#CC(C)C (isopropylacetylene) + CCSC = C#CC(C)(C)CSC + C (methane): reverse of the exchange of groups with methane | -18.2
- C=CC(C)(C)CSC = C#CC(C)(C)CSC + [H][H] (hydrogen): reverse of the hydrogenation of the C#C bond to C=C | 168.1
- C#CC(C)(C)CS(C)=O + O (water) = C#CC(C)(C)CSC + OO (hydrogen peroxide): reverse of the oxidation of the sulfur atom with hydrogen peroxide | 215.8